Distorted molecules: calculated forces (eV/Å, ±0.009) and positions (Å); atoms in the order of the SMILES, hydrogens last

O=C/C=C/C=C\C=C/CCO:

Energy above the relaxed shape: 0.357 eV

Forces:
O1 0.030 -0.443 1.116
C2 0.425 -0.634 -0.482
C3 1.481 0.432 -2.508
C4 -2.107 1.859 0.140
C5 1.092 -1.456 1.635
C6 1.331 -1.545 -0.122
C7 0.485 -0.134 -0.127
C8 0.302 -0.579 0.806
C9 -0.623 -0.008 -0.866
C10 -0.294 1.160 -1.487
O11 -1.130 -1.927 0.162
H12 -0.488 0.358 0.337
H13 -0.946 0.377 0.480
H14 0.743 -0.542 -0.423
H15 -0.368 0.138 0.104
H16 -0.911 1.253 -0.641
H17 -0.325 0.269 -0.117
H18 -0.588 0.245 0.312
H19 0.129 -0.073 0.232
H20 0.128 0.257 0.372
H21 0.142 -0.033 0.062
H22 0.498 -0.670 1.183
H23 0.992 1.697 -0.167

Positions:
O1 0.674 2.585 -5.482
C2 0.308 2.301 -4.347
C3 0.918 1.282 -3.441
C4 0.460 1.031 -2.222
C5 1.037 0.143 -1.324
C6 0.620 -0.086 -0.043
C7 -0.531 0.489 0.591
C8 -0.863 0.283 1.865
C9 -0.131 -0.575 2.889
C10 -0.739 -1.975 3.030
O11 -0.425 -2.653 1.817
H12 -0.574 2.782 -3.940
H13 1.833 0.782 -3.851
H14 -0.427 1.617 -1.873
H15 1.934 -0.387 -1.662
H16 1.211 -0.879 0.518
H17 -1.143 1.131 -0.007
H18 -1.745 0.770 2.212
H19 0.907 -0.677 2.587
H20 -0.190 -0.090 3.849
H21 -1.826 -1.903 3.166
H22 -0.297 -2.469 3.847
H23 -0.903 -3.535 1.843

N#CCn1ccc(=O)cc1:

Energy above the relaxed shape: 7.161 eV

Forces:
N1 17.279 28.788 -16.940
C2 -18.809 -30.953 17.073
C3 3.683 3.461 -0.702
N4 -0.513 -1.160 -12.918
C5 4.458 -5.906 -1.439
C6 -2.336 5.113 -0.455
C7 -0.653 -4.293 3.208
O8 -0.894 2.483 -0.672
C9 1.746 0.590 -4.770
C10 -4.738 4.978 20.801
H11 -0.224 -0.613 1.079
H12 0.015 -1.556 -2.152
H13 -0.553 0.621 0.151
H14 0.301 -0.367 -0.411
H15 -0.168 0.223 -0.361
H16 1.408 -1.408 -1.493

Positions:
N1 0.210 2.544 -2.461
C2 -0.235 1.799 -2.009
C3 -1.079 0.520 -1.549
N4 -0.360 -0.033 -0.366
C5 0.682 -0.784 -0.518
C6 1.307 -1.490 0.510
C7 0.985 -0.839 1.791
O8 1.559 -1.469 2.751
C9 -0.272 -0.001 1.945
C10 -0.784 0.493 0.578
H11 -2.083 0.913 -1.500
H12 -0.980 -0.180 -2.288
H13 0.938 -1.128 -1.529
H14 2.128 -2.162 0.489
H15 -0.555 0.327 2.937
H16 -1.643 1.242 0.765

O=C(OO)[C@H]1CCC[C@@H](CO)C1:

Energy above the relaxed shape: 1.481 eV

Forces:
O1 -0.786 0.243 -0.522
C2 -0.106 -0.233 -0.618
O3 -1.527 0.433 -0.951
O4 0.994 -1.951 3.613
C5 0.613 -2.443 4.400
C6 -0.638 -2.460 -3.815
C7 2.156 2.786 0.641
C8 1.175 -1.983 -5.732
C9 -0.353 2.606 3.218
C10 -2.161 -0.239 -1.033
O11 0.184 2.598 0.514
C12 -1.126 1.685 -2.842
H13 0.410 1.706 -2.691
H14 -0.217 0.768 -1.258
H15 0.766 -0.111 1.174
H16 -0.491 1.042 0.572
H17 -1.015 0.136 0.788
H18 -0.236 -0.397 -0.576
H19 0.289 0.070 0.485
H20 0.437 -0.844 2.122
H21 -0.130 -0.098 0.186
H22 1.627 0.079 0.561
H23 0.071 -0.486 0.088
H24 -0.212 -2.540 -0.124
H25 0.360 -0.473 1.405
H26 -0.086 0.109 0.396

Positions:
O1 -2.587 -0.975 -1.311
C2 -2.069 -1.315 -0.284
O3 -2.659 -2.145 0.605
O4 -4.084 -2.354 0.116
C5 -0.703 -0.914 0.063
C6 0.307 -1.517 -0.825
C7 1.710 -1.243 -0.478
C8 1.848 0.352 -0.334
C9 0.873 0.895 0.536
C10 1.054 2.427 0.638
O11 0.164 2.891 1.639
C12 -0.534 0.538 0.237
H13 -4.089 -1.877 -0.672
H14 -0.520 -1.406 1.102
H15 0.032 -1.174 -1.884
H16 0.231 -2.641 -0.956
H17 2.475 -1.594 -1.229
H18 1.990 -1.593 0.536
H19 2.870 0.641 -0.154
H20 1.635 0.781 -1.443
H21 1.107 0.547 1.550
H22 2.044 2.712 0.832
H23 0.785 2.924 -0.316
H24 0.246 3.905 1.691
H25 -0.805 1.006 -0.790
H26 -1.235 0.957 0.938